## Reaction enthalpies from bond strengths, computed (gas phase, 298.15 K, bond dissociation enthalpies in kJ/mol, ±2 kJ/mol)

COC(=O)CC(C)(C)C(=O)OC + S → CS + COC(=O)CC(C)C(=O)OC; broken C-C in COC(=O)CC(C)(C)C(=O)OC 340.9, S-H in S 380.5; formed C-S in CS 311.1, C-H in COC(=O)CC(C)C(=O)OC 385.8; ΔH 721.4 - 696.9 = 24.5 kJ/mol

C=CN1CCC(SC)CC1 + F → CSC1CCN(F)CC1 + C=C; broken N-C in C=CN1CCC(SC)CC1 407.0, F-H in F 570.3; formed N-F in CSC1CCN(F)CC1 302.3, C-H in C=C 462.1; ΔH 977.3 - 764.4 = 212.9 kJ/mol

CCc1ccc(SC)nn1 + ClCl → CCCl + CSc1ccc(Cl)nn1; broken C-C in CCc1ccc(SC)nn1 421.4, Cl-Cl in ClCl 242.0; formed C-Cl in CCCl 354.2, C-Cl in CSc1ccc(Cl)nn1 388.5; ΔH 663.4 - 742.7 = -79.3 kJ/mol

COc1nc(S)no1 + CCl → COC + Sc1noc(Cl)n1; broken O-C in COc1nc(S)no1 479.7, C-Cl in CCl 349.7; formed O-C in COC 349.5, C-Cl in Sc1noc(Cl)n1 414.4; ΔH 829.4 - 763.9 = 65.5 kJ/mol

COc1ncc(OCCl)cn1 + Cl → ClCOc1cnc(OCCl)nc1 + [H][H]; broken C-H in COc1ncc(OCCl)cn1 413.1, Cl-H in Cl 431.1; formed C-Cl in ClCOc1cnc(OCCl)nc1 346.1, H-H in [H][H] 435.4; ΔH 844.2 - 781.5 = 62.7 kJ/mol

CCC(C)(C)CCc1ccccc1 + O → CCC(C)(C)CO + Cc1ccccc1; broken C-C in CCC(C)(C)CCc1ccccc1 325.0, O-H in O 496.4; formed C-O in CCC(C)(C)CO 398.0, C-H in Cc1ccccc1 374.7; ΔH 821.4 - 772.7 = 48.7 kJ/mol